## Conformers (calculated, gas phase, atoms numbered as in the SMILES, hydrogens last, machine-learned potential, ±0.4 kJ/mol)

### C=C(C)CC[C@H](Br)C(N)=O

{"conformer": "1", "shape": "C1-C2-C4-C5 116°; C2-C4-C5-C6 -57°; C4-C5-C6-Br7 -66°; C5-C6-C8-N9 113°; C6-C8-N9-H21 8°", "delta_e_kj_per_mol": 0.00}
{"conformer": "2", "shape": "C1-C2-C4-C5 -116°; C2-C4-C5-C6 57°; C4-C5-C6-Br7 -171°; C5-C6-C8-N9 -166°; C6-C8-N9-H21 -169°", "delta_e_kj_per_mol": 5.23}
{"conformer": "3", "shape": "C1-C2-C4-C5 0°; C2-C4-C5-C6 178°; C4-C5-C6-Br7 -177°; C5-C6-C8-N9 77°; C6-C8-N9-H21 176°", "delta_e_kj_per_mol": 6.86}
{"conformer": "4", "shape": "C1-C2-C4-C5 11°; C2-C4-C5-C6 69°; C4-C5-C6-Br7 -167°; C5-C6-C8-N9 -168°; C6-C8-N9-H21 -170°", "delta_e_kj_per_mol": 8.37}
{"conformer": "5", "shape": "C1-C2-C4-C5 -112°; C2-C4-C5-C6 -179°; C4-C5-C6-Br7 -170°; C5-C6-C8-N9 -165°; C6-C8-N9-H21 -21°", "delta_e_kj_per_mol": 8.54}

### CC[C@H]1CC[C@H]2SCCC[C@H]2C[C@H]1/C=C/n1cccn1

{"conformer": "1", "shape": "C1-C2-C3-C4 71°; C12-C13-C14-C15 -113°; C14-C15-N16-C17 -178°; C5 on C6 equatorial; C12 on C11 axial", "delta_e_kj_per_mol": 0.00}
{"conformer": "2", "shape": "C1-C2-C3-C4 174°; C12-C13-C14-C15 13°; C14-C15-N16-C17 178°; C5 on C6 equatorial; C12 on C11 axial", "delta_e_kj_per_mol": 2.89}
{"conformer": "3", "shape": "C1-C2-C3-C4 53°; C12-C13-C14-C15 -127°; C14-C15-N16-C17 -179°; C5 on C6 equatorial; C12 on C11 axial", "delta_e_kj_per_mol": 3.52}
{"conformer": "4", "shape": "C1-C2-C3-C4 -70°; C12-C13-C14-C15 -122°; C14-C15-N16-C17 -178°; C5 on C6 equatorial; C12 on C11 axial", "delta_e_kj_per_mol": 6.85}
{"conformer": "5", "shape": "C1-C2-C3-C4 76°; C12-C13-C14-C15 -124°; C14-C15-N16-C17 180°; C5 on C6 axial; C12 on C11 equatorial", "delta_e_kj_per_mol": 8.06}

### CCCC(=O)NO

{"conformer": "1", "shape": "C1-C2-C3-C4 -64°; C2-C3-C4-O5 -50°; C3-C4-N6-O7 171°; C4-N6-O7-H16 6°; hydrogen bond O7-H···O5 1.94 Å", "delta_e_kj_per_mol": 0.00}
{"conformer": "2", "shape": "C1-C2-C3-C4 179°; C2-C3-C4-O5 -56°; C3-C4-N6-O7 -171°; C4-N6-O7-H16 -5°; hydrogen bond O7-H···O5 1.94 Å", "delta_e_kj_per_mol": 1.95}
{"conformer": "3", "shape": "C1-C2-C3-C4 67°; C2-C3-C4-O5 -76°; C3-C4-N6-O7 174°; C4-N6-O7-H16 4°; hydrogen bond O7-H···O5 1.93 Å", "delta_e_kj_per_mol": 4.56}
{"conformer": "4", "shape": "C1-C2-C3-C4 179°; C2-C3-C4-O5 0°; C3-C4-N6-O7 170°; C4-N6-O7-H16 6°; hydrogen bond O7-H···O5 1.94 Å", "delta_e_kj_per_mol": 5.08}

### CO[C@H]1SCCC[C@H]1CNc1cc(O)c(Cl)c(F)c1

{"conformer": "1", "shape": "C1-O2-C3-S4 69°; C7-C8-C9-N10 -177°; C8-C9-N10-C11 87°; C9-N10-C11-C12 168°; C12-C13-O14-H35 180°; O2 on C3 axial; C9 on C8 equatorial", "delta_e_kj_per_mol": 0.00}
{"conformer": "2", "shape": "C1-O2-C3-S4 68°; C7-C8-C9-N10 -68°; C8-C9-N10-C11 -66°; C9-N10-C11-C12 -18°; C12-C13-O14-H35 180°; O2 on C3 axial; C9 on C8 equatorial", "delta_e_kj_per_mol": 2.20}
{"conformer": "3", "shape": "C1-O2-C3-S4 69°; C7-C8-C9-N10 -72°; C8-C9-N10-C11 173°; C9-N10-C11-C12 17°; C12-C13-O14-H35 -179°; O2 on C3 axial; C9 on C8 equatorial", "delta_e_kj_per_mol": 6.26}
{"conformer": "4", "shape": "C1-O2-C3-S4 69°; C7-C8-C9-N10 -72°; C8-C9-N10-C11 172°; C9-N10-C11-C12 -164°; C12-C13-O14-H35 180°; O2 on C3 axial; C9 on C8 equatorial", "delta_e_kj_per_mol": 6.41}
{"conformer": "5", "shape": "C1-O2-C3-S4 70°; C7-C8-C9-N10 56°; C8-C9-N10-C11 175°; C9-N10-C11-C12 -165°; C12-C13-O14-H35 -1°; O2 on C3 axial; C9 on C8 equatorial; hydrogen bond N10-H···O2 2.06 Å", "delta_e_kj_per_mol": 13.90}

### CO[C@H]1SCCC[C@@H]1CNc1cc(O)c(Cl)c(F)c1

{"conformer": "1", "shape": "C1-O2-C3-S4 74°; C7-C8-C9-N10 162°; C8-C9-N10-C11 176°; C9-N10-C11-C12 17°; C12-C13-O14-H35 -180°; O2 on C3 equatorial; C9 on C8 equatorial; hydrogen bond N10-H···O2 2.06 Å", "delta_e_kj_per_mol": 0.00}
{"conformer": "2", "shape": "C1-O2-C3-S4 74°; C7-C8-C9-N10 162°; C8-C9-N10-C11 175°; C9-N10-C11-C12 -164°; C12-C13-O14-H35 -180°; O2 on C3 equatorial; C9 on C8 equatorial; hydrogen bond N10-H···O2 2.06 Å", "delta_e_kj_per_mol": 0.44}
{"conformer": "3", "shape": "C1-O2-C3-S4 69°; C7-C8-C9-N10 155°; C8-C9-N10-C11 -69°; C9-N10-C11-C12 -22°; C12-C13-O14-H35 180°; O2 on C3 equatorial; C9 on C8 equatorial; hydrogen bond N10-H···O2 2.25 Å", "delta_e_kj_per_mol": 1.52}
{"conformer": "4", "shape": "C1-O2-C3-S4 70°; C7-C8-C9-N10 155°; C8-C9-N10-C11 -68°; C9-N10-C11-C12 158°; C12-C13-O14-H35 -180°; O2 on C3 equatorial; C9 on C8 equatorial; hydrogen bond N10-H···O2 2.25 Å", "delta_e_kj_per_mol": 2.03}
{"conformer": "5", "shape": "C1-O2-C3-S4 70°; C7-C8-C9-N10 -60°; C8-C9-N10-C11 -118°; C9-N10-C11-C12 -160°; C12-C13-O14-H35 180°; O2 on C3 equatorial; C9 on C8 equatorial", "delta_e_kj_per_mol": 2.90}

### Brc1nc(S[C@H]2CCCc3onnc32)cc2cccnc12

{"conformer": "1", "shape": "N3-C4-S5-C6 -7°; C4-S5-C6-C7 81°", "delta_e_kj_per_mol": 0.00}
{"conformer": "2", "shape": "N3-C4-S5-C6 36°; C4-S5-C6-C7 -84°", "delta_e_kj_per_mol": 2.49}
{"conformer": "3", "shape": "N3-C4-S5-C6 -32°; C4-S5-C6-C7 167°", "delta_e_kj_per_mol": 4.35}
{"conformer": "4", "shape": "N3-C4-S5-C6 -44°; C4-S5-C6-C7 171°", "delta_e_kj_per_mol": 4.84}
{"conformer": "5", "shape": "N3-C4-S5-C6 -2°; C4-S5-C6-C7 79°", "delta_e_kj_per_mol": 4.89}